## Computed bonds broken and formed (isolated molecules, 298.15 K, bond dissociation enthalpies in kJ/mol, from a machine-learned potential, ±2 kJ/mol)

Cc1nccn1C(F)F + chlorine, ClCl -> FC(F)n1ccnc1CCl + hydrogen chloride, Cl
Broken: C-H in Cc1nccn1C(F)F 378, Cl-Cl in chlorine, ClCl 242
Formed: C-Cl in FC(F)n1ccnc1CCl 296, H-Cl in hydrogen chloride, Cl 431
ΔH = 620 - 727 = -107 kJ/mol